Computed forces (±0.00018 hartree/bohr), one bond to hydrogen stretched or pressed. Atoms in the order of the SMILES, hydrogens last

molecule,bond,relaxed length (bohr),length (bohr),"force on H, away from its neighbour (hartree/bohr)",energy above the relaxed shape (hartree)
NCC=C=CCC(=O)O,N1–H11,1.913,1.683,0.1549,0.0156
C(=CCc1ccccc1)=Cc1ccncc1,C9–H24,2.046,2.251,-0.0533,0.0060
C=C(C)[C@H](C=O)/C=C/C(F)(F)F,C8–H21,2.045,1.799,0.1299,0.0140
N#CC[C@H](Cl)CCl,C6–H12,2.048,2.458,-0.0789,0.0198
CCCOC(=O)OC[Si](C)(C)C,C10–H22,2.061,1.813,0.1246,0.0136
Br[C@H]1CC[C@@H]1[C@@H]1CO1,C7–H16,2.045,2.659,-0.0899,0.0376